Calculated positions (Å) and forces (kcal/mol/Å, ±0.2), distorted molecules. Atoms in the order of the SMILES, hydrogens last

N#Cc1ccc([C@H](N)COc2ccccc2)cc1:

Energy above the relaxed shape: 46.6 kcal/mol

atom x y z Fx Fy Fz
N1 -1.789 -6.418 2.589 32.7 79.6 -36.3
C2 -1.331 -5.389 2.172 -26.7 -81.5 35.5
C3 -0.708 -4.149 1.842 18.4 46.8 -13.8
C4 0.279 -4.009 0.797 -1.7 -53.0 -0.7
C5 0.917 -2.798 0.496 -84.6 -9.5 91.3
C6 0.568 -1.654 1.268 -21.6 -41.6 -3.5
C7 1.170 -0.380 0.883 -52.5 50.9 -4.9
N8 1.344 0.490 2.020 -37.5 -12.5 -4.3
C9 0.220 0.404 -0.169 46.0 -52.0 23.5
O10 0.909 1.562 -0.532 -29.6 13.1 -15.0
C11 0.166 2.360 -1.419 34.7 -11.6 15.1
C12 -1.065 2.034 -1.943 67.1 116.8 -51.6
C13 -1.594 2.957 -2.938 -4.6 -24.9 64.3
C14 -1.029 4.158 -3.146 112.8 -25.8 47.4
C15 0.355 4.419 -2.582 -92.7 13.0 -52.1
C16 0.897 3.530 -1.761 24.6 -15.9 32.1
C17 -0.414 -1.761 2.286 -10.7 6.7 2.0
C18 -1.073 -2.976 2.580 86.0 -3.5 -86.9
H19 0.592 -4.991 0.260 -14.7 45.3 19.4
H20 1.575 -2.753 -0.257 56.0 5.6 -58.7
H21 2.039 -0.529 0.347 48.3 -13.0 -25.9
H22 1.629 1.358 1.695 12.8 44.2 -12.4
H23 2.007 0.179 2.670 23.3 -17.3 20.2
H24 0.061 -0.261 -1.037 -0.7 6.4 6.1
H25 -0.691 0.582 0.348 -23.2 10.7 7.4
H26 -1.558 1.230 -1.687 -55.7 -91.2 27.0
H27 -2.611 2.797 -3.176 -18.1 -6.8 -20.5
H28 -1.382 4.813 -3.821 -32.2 52.0 -46.2
H29 0.814 5.339 -2.866 8.7 8.1 0.4
H30 1.882 3.751 -1.295 -19.8 -13.6 -7.7
H31 -0.743 -0.848 2.844 14.6 -21.2 -13.8
H32 -1.725 -3.043 3.331 -59.2 -4.0 62.4

C=CCCSSCc1ccco1:

Energy above the relaxed shape: 39.3 kcal/mol

atom x y z Fx Fy Fz
C1 -0.527 -2.958 1.077 -22.5 -28.5 -15.9
C2 0.043 -2.148 1.925 52.1 57.4 -29.0
C3 1.188 -1.146 1.550 -115.7 18.4 -32.5
C4 0.657 0.415 1.463 -2.5 -109.6 17.0
S5 1.937 1.430 1.072 53.6 51.6 -35.7
S6 2.493 0.917 -0.873 11.5 -5.3 27.2
C7 1.338 1.790 -1.925 -60.8 -128.7 7.8
C8 -0.135 1.335 -1.544 110.7 34.5 -49.7
C9 -1.159 2.041 -1.174 -97.2 50.6 42.6
C10 -2.313 1.087 -1.061 84.7 4.3 -17.1
C11 -1.713 -0.094 -1.445 -59.2 47.7 26.7
O12 -0.447 0.071 -1.750 33.7 -40.2 -14.1
H13 -1.375 -3.591 1.309 0.9 2.4 6.9
H14 -0.183 -3.057 0.078 9.7 0.5 -17.8
H15 -0.344 -1.998 2.868 -17.6 0.2 47.3
H16 1.959 -1.257 2.174 65.4 2.0 65.1
H17 1.576 -1.364 0.598 5.2 -9.2 -33.3
H18 0.365 0.697 2.441 -9.1 9.9 25.8
H19 -0.199 0.445 0.836 -14.9 3.3 -14.4
H20 1.624 1.371 -2.903 -8.1 10.0 2.0
H21 1.466 2.768 -1.858 7.2 97.7 4.0
H22 -1.199 3.121 -0.895 4.6 -28.3 -10.8
H23 -3.255 1.305 -0.656 -23.7 -0.9 3.9
H24 -2.118 -1.044 -1.434 -8.2 -39.7 -5.9

CS[C@H](O)COC(F)(F)F:

Energy above the relaxed shape: 58.1 kcal/mol

atom x y z Fx Fy Fz
C1 -2.323 -1.400 -1.204 -121.3 66.8 -56.0
S2 -1.734 0.064 -0.326 43.4 -46.0 -25.6
C3 0.186 -0.540 -0.677 -73.2 -20.3 95.4
O4 0.415 -1.793 0.066 -31.5 49.3 32.3
C5 0.925 0.611 -0.086 54.1 -115.5 -73.8
O6 0.628 0.708 1.225 56.7 56.2 57.2
C7 1.413 1.745 1.741 40.8 17.7 -20.5
F8 2.854 1.674 1.554 -72.8 -15.7 -4.5
F9 1.095 2.935 1.176 0.5 -25.6 6.2
F10 1.266 1.825 3.009 -13.6 -5.3 23.5
H11 -3.571 -1.295 -1.239 72.7 -10.5 12.5
H12 -2.080 -2.337 -0.893 19.6 -52.6 38.2
H13 -2.174 -1.403 -2.300 12.9 11.6 10.5
H14 0.228 -0.725 -1.716 9.4 -1.7 -21.0
H15 0.043 -1.624 1.035 27.5 -8.1 -71.6
H16 0.730 1.359 -0.707 -31.9 93.2 -40.2
H17 1.946 0.341 -0.438 6.7 6.6 37.3

C[Si](C)(C)C/C(O)=C\c1ccccc1:

Energy above the relaxed shape: 70.9 kcal/mol

atom x y z Fx Fy Fz
C1 1.884 -2.155 2.042 -83.9 -63.1 -180.4
Si2 0.356 -1.109 1.727 -2.4 -6.5 -9.2
C3 0.820 0.688 1.598 -65.2 6.0 78.3
C4 -0.922 -1.413 3.059 0.4 76.9 -6.1
C5 -0.347 -1.574 0.019 36.7 -53.7 -13.5
C6 -1.585 -0.887 -0.344 -2.5 -90.8 76.5
O7 -2.596 -1.605 0.354 -84.5 79.2 -60.3
C8 -1.755 0.221 -0.951 -3.5 111.6 -86.9
C9 -0.628 1.072 -1.726 -116.4 -45.4 87.6
C10 -0.738 2.437 -1.443 118.1 -43.9 -93.5
C11 0.307 3.128 -2.083 -38.1 50.1 44.3
C12 1.255 2.533 -2.879 60.1 6.7 -39.9
C13 1.308 1.195 -3.195 -142.9 3.3 109.9
C14 0.218 0.413 -2.516 92.0 -0.6 -77.1
H15 2.282 -2.041 2.878 81.2 30.0 171.9
H16 2.643 -2.023 1.252 -6.6 2.6 6.2
H17 1.609 -3.266 1.984 4.0 32.0 0.1
H18 -0.127 1.292 1.490 22.8 -11.8 -10.5
H19 1.160 1.020 2.611 2.9 -6.0 -15.8
H20 1.541 0.901 0.907 38.4 16.2 -44.4
H21 -0.549 -1.120 4.039 2.1 -3.0 2.5
H22 -1.291 -2.362 3.082 -15.1 -64.9 2.4
H23 -1.836 -0.794 2.880 17.5 -4.4 -0.1
H24 -0.555 -2.730 0.007 10.0 47.3 -0.8
H25 0.475 -1.382 -0.721 -16.3 -4.6 15.9
H26 -3.509 -1.064 0.018 79.0 -55.3 37.7
H27 -2.768 0.682 -1.080 19.4 -12.9 7.6
H28 -1.457 2.795 -0.849 -54.1 34.9 47.4
H29 0.368 4.213 -1.858 4.6 -16.3 -11.4
H30 2.084 3.127 -3.324 -20.8 -0.4 11.5
H31 1.910 0.720 -3.818 66.0 -36.9 -60.0
H32 0.149 -0.675 -2.738 -2.9 23.9 10.2